Proton affinity by substituent, calculated (isolated molecules, 298.15 K, ±0.5 kcal/mol):

substituent	molecule	product	proton affinity (kcal/mol)
cyano	N#CC(N)COC(F)(F)F	N#CC([NH3+])COC(F)(F)F	197.2
chloro	NC(Cl)COC(F)(F)F	[NH3+]C(Cl)COC(F)(F)F	201.3
H	NCCOC(F)(F)F	[NH3+]CCOC(F)(F)F	211.7
propynyl	CC#CC(N)COC(F)(F)F	CC#CC([NH3+])COC(F)(F)F	216.0
aminomethyl	NCC(N)COC(F)(F)F	NCC([NH3+])COC(F)(F)F	223.7